Distorted molecules: calculated positions (pm) and forces (nN, ±0.014); atoms in the order of the SMILES, hydrogens last

# C=C[C@H](C#N)S/C=C/C=O

Energy above the relaxed shape: 109 zJ

17
positions, forces
C 82.1 -210.5 -115.5 -0.049 -0.061 -0.081
C 147.5 -94.7 -111.6 0.031 0.055 -0.033
C 188.2 -23.7 14.2 0.112 0.058 -0.015
C 156.7 -99.9 134.9 -0.027 -0.058 0.108
N 126.9 -161.5 228.1 0.023 0.056 -0.091
S 115.2 144.0 23.7 0.152 -0.334 0.020
C -53.3 103.4 31.7 -1.884 4.993 -0.278
C -149.5 207.2 28.7 -1.368 -17.891 1.440
C -290.6 149.7 40.2 1.575 3.052 -0.294
O -386.1 224.2 38.7 -0.449 -0.546 0.056
H 55.1 -263.8 -25.4 -0.005 -0.007 0.026
H 55.2 -254.9 -210.3 0.016 0.026 0.052
H 173.9 -42.3 -202.6 -0.007 -0.016 0.031
H 295.4 -3.6 13.2 0.020 -0.036 -0.004
H -76.9 -2.1 40.9 -0.470 0.277 -0.001
H -133.6 300.8 20.5 1.808 10.233 -0.892
H -303.8 40.3 49.5 0.522 0.197 -0.043

# O/N=C(\Br)Cc1ccco1

Energy above the relaxed shape: 265 zJ

16
positions, forces
O -15.8 355.9 136.4 -2.524 -1.683 1.124
N 67.3 252.4 109.9 -1.971 -8.041 -0.277
C 8.2 130.1 123.6 3.756 5.928 -1.128
Br -163.4 110.0 187.5 -1.053 -0.066 0.239
C 85.5 5.2 85.3 2.335 2.095 4.965
C 22.5 -70.5 -19.6 -2.428 -7.069 1.331
C -34.2 -207.7 -16.1 2.529 10.708 -6.993
C -75.1 -226.0 -150.2 3.537 10.745 0.374
C -48.6 -98.8 -221.2 -1.079 -7.917 5.754
O 11.1 -13.3 -138.9 -0.107 0.512 0.129
H 42.3 425.4 119.6 1.760 3.362 -0.463
H 96.2 -52.7 186.2 -0.321 0.843 -3.306
H 187.5 43.1 58.7 -1.163 -0.696 0.129
H -19.8 -267.7 61.4 0.233 -4.081 4.838
H -113.7 -303.6 -196.1 -3.014 -5.927 -3.119
H -63.8 -73.2 -318.5 -0.490 1.287 -3.598

# CC(C)(C)C[SiH2]B(O)O

Energy above the relaxed shape: 66 zJ

24
positions, forces
C -113.9 138.2 177.2 0.828 0.524 -1.457
C -77.6 60.3 45.4 -5.495 -6.422 7.725
C -11.0 140.2 -49.1 2.607 3.034 -3.655
C -215.0 3.7 -5.7 1.184 0.970 -0.827
C 4.2 -65.9 96.5 0.475 1.109 -1.047
Si 77.6 -176.8 -37.2 0.098 -0.094 0.077
B 230.1 -88.2 -138.8 0.000 -0.003 0.013
O 240.4 -91.9 -274.6 -0.026 -0.008 -0.023
O 330.8 -19.7 -77.2 -0.004 0.009 -0.077
H -163.0 78.3 254.0 0.109 -0.326 -0.480
H -22.1 179.0 219.7 -0.023 0.141 0.172
H -179.6 221.6 151.8 -0.020 0.120 0.137
H 5.7 86.4 -142.7 0.103 0.150 -0.141
H -70.0 228.9 -72.4 0.099 0.158 -0.175
H 86.1 173.2 -11.7 0.100 0.147 -0.161
H -198.4 -56.8 -94.9 -0.167 -0.028 -0.069
H -278.2 88.0 -33.6 -0.189 -0.037 -0.099
H -269.6 -57.1 66.6 0.519 0.200 0.229
H -53.2 -129.1 165.0 -0.310 0.464 -0.214
H 88.7 -28.1 155.5 0.083 -0.085 0.027
H 128.4 -298.7 30.2 0.013 -0.027 -0.032
H -25.8 -221.3 -134.0 -0.010 0.000 -0.003
H 168.7 -139.9 -316.0 0.032 0.013 0.017
H 322.8 -17.6 17.9 -0.002 -0.010 0.066

# C=CC[C@](N)(C#N)CCN

Energy above the relaxed shape: 545 zJ

23
positions, forces
C -71.1 52.8 -324.4 4.466 -1.475 2.524
C 19.8 11.9 -224.7 -7.432 4.587 -11.120
C -25.0 -28.7 -105.0 -4.203 -4.562 12.197
C 9.4 73.3 20.8 0.970 -2.673 -8.471
N -79.0 195.9 -22.0 8.308 1.269 2.569
C 161.6 70.4 19.2 -2.836 3.295 -0.237
N 275.8 87.3 19.1 1.066 -0.489 -0.076
C -31.0 18.5 146.4 -2.816 3.898 6.681
C 42.8 -86.3 214.9 1.018 -7.153 -3.338
N 6.1 -224.3 141.4 14.608 0.423 0.803
H -35.2 75.9 -423.9 -0.098 0.153 0.101
H -176.2 51.3 -306.7 -0.803 0.140 0.281
H 116.0 7.0 -251.8 5.728 -0.160 -1.079
H -135.8 -41.6 -85.5 1.425 0.845 -1.665
H 8.7 -132.3 -80.8 0.559 1.310 0.294
H -37.4 223.7 -117.7 -1.511 -0.892 2.688
H -23.7 263.7 44.7 -3.125 -0.905 -2.538
H -134.5 -15.1 144.6 -0.432 0.782 -0.178
H -21.7 107.0 223.8 -1.091 -1.893 -2.045
H 15.2 -104.0 314.7 -0.804 0.849 2.210
H 149.7 -83.8 209.5 0.939 0.778 -0.114
H -75.9 -243.4 173.7 -10.776 -2.488 3.720
H 69.6 -305.0 196.8 -3.155 4.364 -3.206